## Calculated conformers (gas phase, atoms numbered as in the SMILES, hydrogens last, ±0.1 kcal/mol)

### C[C@H]1C[C@H](/C=C/c2ccon2)[C@@H]2[C@H]1NC[C@@H]2/C=C/c1ncco1

| conformer | shape | ΔE (kcal/mol) |
| --- | --- | --- |
| 1 | C3-C4-C5-C6 -105°; C5-C6-C7-C8 1°; C15-C16-C17-C18 133°; C17-C18-C19-N20 -180° | 0.00 |
| 2 | C3-C4-C5-C6 129°; C5-C6-C7-C8 3°; C15-C16-C17-C18 136°; C17-C18-C19-N20 -1° | 0.00 |
| 3 | C3-C4-C5-C6 130°; C5-C6-C7-C8 2°; C15-C16-C17-C18 8°; C17-C18-C19-N20 -178° | 0.14 |
| 4 | C3-C4-C5-C6 2°; C5-C6-C7-C8 -4°; C15-C16-C17-C18 129°; C17-C18-C19-N20 180° | 0.14 |
| 5 | C3-C4-C5-C6 3°; C5-C6-C7-C8 0°; C15-C16-C17-C18 127°; C17-C18-C19-N20 -178° | 0.35 |

### COCc1ccnc(OC(F)(F)F)n1

| conformer | shape | ΔE (kcal/mol) |
| --- | --- | --- |
| 1 | C1-O2-C3-C4 180°; O2-C3-C4-C5 0°; N7-C8-O9-C10 180°; C8-O9-C10-F11 -180° | 0.00 |
| 2 | C1-O2-C3-C4 -179°; O2-C3-C4-C5 0°; N7-C8-O9-C10 1°; C8-O9-C10-F11 -62° | 0.07 |
| 3 | C1-O2-C3-C4 -80°; O2-C3-C4-C5 -17°; N7-C8-O9-C10 177°; C8-O9-C10-F11 63° | 0.74 |
| 4 | C1-O2-C3-C4 -79°; O2-C3-C4-C5 -18°; N7-C8-O9-C10 0°; C8-O9-C10-F11 -62° | 0.77 |

### C#C[C@@H]1C[C@](/C=N\c2nn[nH]n2)(OC)C1

| conformer | shape | ΔE (kcal/mol) |
| --- | --- | --- |
| 1 | C4-C5-C6-N7 -168°; C6-N7-C8-N9 -64°; C4-C5-O13-C14 65° | 0.00 |
| 2 | C4-C5-C6-N7 -95°; C6-N7-C8-N9 -115°; C4-C5-O13-C14 -166° | 0.10 |
| 3 | C4-C5-C6-N7 -10°; C6-N7-C8-N9 -81°; C4-C5-O13-C14 68° | 0.88 |
| 4 | C4-C5-C6-N7 -6°; C6-N7-C8-N9 90°; C4-C5-O13-C14 68° | 1.14 |
| 5 | C4-C5-C6-N7 -169°; C6-N7-C8-N9 -52°; C4-C5-O13-C14 -77° | 1.40 |

### C#C[C@@H]1C[C@@](/C=N/c2nn[nH]n2)(OC)C1

| conformer | shape | ΔE (kcal/mol) |
| --- | --- | --- |
| 1 | C4-C5-C6-N7 -95°; C6-N7-C8-N9 9°; C4-C5-O13-C14 169° | 0.00 |
| 2 | C4-C5-C6-N7 -94°; C6-N7-C8-N9 -9°; C4-C5-O13-C14 169° | 0.02 |
| 3 | C4-C5-C6-N7 -97°; C6-N7-C8-N9 -16°; C4-C5-O13-C14 170° | 0.04 |
| 4 | C4-C5-C6-N7 -113°; C6-N7-C8-N9 -19°; C4-C5-O13-C14 169° | 0.41 |
| 5 | C4-C5-C6-N7 -50°; C6-N7-C8-N9 -2°; C4-C5-O13-C14 51° | 2.14 |

### C#C[C@@H]1C[C@@](/C=N\c2nn[nH]n2)(OC)C1

| conformer | shape | ΔE (kcal/mol) |
| --- | --- | --- |
| 1 | C4-C5-C6-N7 -120°; C6-N7-C8-N9 -60°; C4-C5-O13-C14 169° | 0.00 |
| 2 | C4-C5-C6-N7 94°; C6-N7-C8-N9 -64°; C4-C5-O13-C14 167° | 0.08 |
| 3 | C4-C5-C6-N7 170°; C6-N7-C8-N9 63°; C4-C5-O13-C14 -73° | 0.22 |
| 4 | C4-C5-C6-N7 169°; C6-N7-C8-N9 -116°; C4-C5-O13-C14 -66° | 0.25 |
| 5 | C4-C5-C6-N7 170°; C6-N7-C8-N9 -117°; C4-C5-O13-C14 -73° | 0.43 |

### C=CC[C@H]1O[C@H]1[S@](C)=O

| conformer | shape | ΔE (kcal/mol) |
| --- | --- | --- |
| 1 | C1-C2-C3-C4 -115°; C2-C3-C4-O5 -153°; O5-C6-S7-C8 -75° | 0.00 |
| 2 | C1-C2-C3-C4 120°; C2-C3-C4-O5 76°; O5-C6-S7-C8 -70° | 0.49 |
| 3 | C1-C2-C3-C4 15°; C2-C3-C4-O5 -155°; O5-C6-S7-C8 -67° | 0.50 |
| 4 | C1-C2-C3-C4 -12°; C2-C3-C4-O5 78°; O5-C6-S7-C8 -71° | 0.79 |